Reaction enthalpies from bond strengths, calculated (isolated molecules, 298.15 K, bond dissociation enthalpies in kJ/mol, ±2 kJ/mol)

NCC1C=C1C=O + chloromethane, CCl -> acetaldehyde, CC=O + NCC1C=C1Cl
Broken: C-C in NCC1C=C1C=O 386.3, C-Cl in chloromethane, CCl 349.7
Formed: C-C in acetaldehyde, CC=O 353.0, C-Cl in NCC1C=C1Cl 378.9
ΔH = 736.0 - 731.9 = 4.1 kJ/mol